## Calculated conformers of CCO/C=C\C[Si](C)(C)n1cnnc1C (gas phase, atoms numbered as in the SMILES, hydrogens last, ±0.4 kJ/mol)

conformer,shape,ΔE (kJ/mol)
1,C1-C2-O3-C4 -73°; C2-O3-C4-C5 180°; C4-C5-C6-Si7 -91°; C5-C6-Si7-C8 180°; C6-Si7-N10-C11 -110°,0.0
2,C1-C2-O3-C4 -82°; C2-O3-C4-C5 -175°; C4-C5-C6-Si7 85°; C5-C6-Si7-C8 -179°; C6-Si7-N10-C11 96°,0.3
3,C1-C2-O3-C4 -179°; C2-O3-C4-C5 155°; C4-C5-C6-Si7 -111°; C5-C6-Si7-C8 -175°; C6-Si7-N10-C11 16°,6.6
4,C1-C2-O3-C4 180°; C2-O3-C4-C5 -180°; C4-C5-C6-Si7 91°; C5-C6-Si7-C8 -61°; C6-Si7-N10-C11 -104°,9.1
5,C1-C2-O3-C4 -70°; C2-O3-C4-C5 160°; C4-C5-C6-Si7 0°; C5-C6-Si7-C8 -174°; C6-Si7-N10-C11 136°,10.1